Calculated tautomeric equilibria (isolated molecules, 298.15 K, machine-learned potential, ±2 kJ/mol)

tautomer A: tautomer B, ΔH (A to B) (kJ/mol), ΔG (A to B) (kJ/mol)
NCC(Cl)CCC(N)=O: N=C(O)CCC(Cl)CN, 54, 57
NCC(Cl)CCC(N)=O: NCC(Cl)CC=C(N)O, 72, 79
O=C(O)CC(Cl)CCC(F)(F)F: OC(O)=CC(Cl)CCC(F)(F)F, 102, 103
O=C(O)CC(Cl)CCc1ccc(Cl)cc1: OC(O)=CC(Cl)CCc1ccc(Cl)cc1, 96, 96